## Calculated bond dissociation enthalpy by substituent (isolated molecules, 298.15 K, from a machine-learned potential, ±0.5 kcal/mol)

{"substituent": "benzyl", "molecule": "O=C(COS(=O)(=O)O)NCCc1ccccc1", "product": "O=[C]NCCc1ccccc1 + [CH2]OS(=O)(=O)O", "bond_dissociation_enthalpy_kcal_per_mol": 92.8}
{"substituent": "acetoxy", "molecule": "CC(=O)OCNC(=O)COS(=O)(=O)O", "product": "CC(=O)OCN[C]=O + [CH2]OS(=O)(=O)O", "bond_dissociation_enthalpy_kcal_per_mol": 92.9}
{"substituent": "vinyl", "molecule": "C=CCNC(=O)COS(=O)(=O)O", "product": "C=CCN[C]=O + [CH2]OS(=O)(=O)O", "bond_dissociation_enthalpy_kcal_per_mol": 93.0}
{"substituent": "H", "molecule": "CNC(=O)COS(=O)(=O)O", "product": "CN[C]=O + [CH2]OS(=O)(=O)O", "bond_dissociation_enthalpy_kcal_per_mol": 93.2}
{"substituent": "methylthio", "molecule": "CSCNC(=O)COS(=O)(=O)O", "product": "CSCN[C]=O + [CH2]OS(=O)(=O)O", "bond_dissociation_enthalpy_kcal_per_mol": 93.4}
{"substituent": "isopropyl", "molecule": "CC(C)CNC(=O)COS(=O)(=O)O", "product": "CC(C)CN[C]=O + [CH2]OS(=O)(=O)O", "bond_dissociation_enthalpy_kcal_per_mol": 93.6}
{"substituent": "phenyl", "molecule": "O=C(COS(=O)(=O)O)NCc1ccccc1", "product": "O=[C]NCc1ccccc1 + [CH2]OS(=O)(=O)O", "bond_dissociation_enthalpy_kcal_per_mol": 93.6}
{"substituent": "methoxycarbonyl", "molecule": "COC(=O)CNC(=O)COS(=O)(=O)O", "product": "COC(=O)CN[C]=O + [CH2]OS(=O)(=O)O", "bond_dissociation_enthalpy_kcal_per_mol": 94.3}